Computed bond strengths (gas phase, 298.15 K, ±3 kJ/mol)

FC(F)(F)c1ccc(-c2ccc(CCl)o2)cc1

bond: radicals formed, bond dissociation enthalpy (kJ/mol)
C-C: FC(F)(F)c1cc[c]cc1 + ClCc1cc[c]o1, 537
C-H: FC(F)(F)c1ccc(-c2c[c]c(CCl)o2)cc1 + [H], 503
C-H: FC(F)(F)c1ccc(-c2[c]cc(CCl)o2)cc1 + [H], 501
C-F: [F] + F[C](F)c1ccc(-c2ccc(CCl)o2)cc1, 491
C-H: FC(F)(F)c1[c]cc(-c2ccc(CCl)o2)cc1 + [H], 478
C-H: FC(F)(F)c1c[c]c(-c2ccc(CCl)o2)cc1 + [H], 474
C-C: F[C](F)F + ClCc1ccc(-c2cc[c]cc2)o1, 464
C-C: FC(F)(F)c1ccc(-c2cc[c]o2)cc1 + [CH2]Cl, 458
C-H: FC(F)(F)c1ccc(-c2ccc([CH]Cl)o2)cc1 + [H], 348
C-Cl: [CH2]c1ccc(-c2ccc(C(F)(F)F)cc2)o1 + [Cl], 274

FC(F)(F)c1ccc(Cc2ccccc2)o1

C-H: FC(F)(F)c1c[c]c(Cc2ccccc2)o1 + [H], 506
C-H: FC(F)(F)c1[c]cc(Cc2ccccc2)o1 + [H], 506
C-F: [F] + F[C](F)c1ccc(Cc2ccccc2)o1, 497
C-C: F[C](F)F + [c]1ccc(Cc2ccccc2)o1, 485
C-H: FC(F)(F)c1ccc(Cc2cc[c]cc2)o1 + [H], 473
C-H: FC(F)(F)c1ccc(Cc2[c]cccc2)o1 + [H], 472
C-H: FC(F)(F)c1ccc(Cc2c[c]ccc2)o1 + [H], 472
C-C: FC(F)(F)c1cc[c]o1 + [CH2]c1ccccc1, 424
C-C: [CH2]c1ccc(C(F)(F)F)o1 + [c]1ccccc1, 370
C-H: FC(F)(F)c1ccc([CH]c2ccccc2)o1 + [H], 338